# Calculated torsional profiles of CC(=O)c1c[nH]c(=O)nc1N (gas phase, the rest relaxed at each angle, atoms numbered as in the SMILES, hydrogens last, machine-learned potential, ±0.1 kcal/mol)

C1-C2-C4-C5 angle (degrees): energy (kcal/mol)
-120: 9.7
-60: 6.5
0: 0.0
60: 6.5
120: 9.7
180: 6.7